## Proton affinities of NN1C=CCC1 (calculated, gas phase, 298.15 K, from a machine-learned potential, ±1.8 kJ/mol)

| ion formed | atom | proton affinity (kJ/mol) |
| --- | --- | --- |
| N[NH+]1C=CCC1 | N | 913 |
| [NH3+]N1C=CCC1 | N | 885 |